Reaction energies (calculated, isolated molecules, 298.15 K, ±2 to 6 kJ/mol):

{"reaction": "FC(F)(F)c1cnn[nH]1 + ClCl -> FC(F)(F)c1[nH]nnc1Cl + Cl", "type": "chlorination of the aromatic ring", "reaction_enthalpy_kj_per_mol": -103.4}
{"reaction": "FC(F)(F)c1cnn[nH]1 + O[N+](=O)[O-] -> O=[N+]([O-])c1nn[nH]c1C(F)(F)F + O", "type": "nitration of the aromatic ring with nitric acid", "reaction_enthalpy_kj_per_mol": -83.4}
{"reaction": "FC(F)(F)c1cnn[nH]1 + C -> Cc1cnn[nH]1 + FC(F)F", "type": "exchange of groups with methane", "reaction_enthalpy_kj_per_mol": -2.5}
{"reaction": "CS(=O)(=O)CC(O)c1ccc(F)cc1 + O[N+](=O)[O-] -> CS(=O)(=O)CC(O)c1ccc(F)c([N+](=O)[O-])c1 + O", "type": "nitration of the aromatic ring with nitric acid", "reaction_enthalpy_kj_per_mol": -96.6}
{"reaction": "CS(=O)(=O)CC(O)c1ccc(F)cc1 -> CS(=O)(=O)C=Cc1ccc(F)cc1 + O", "type": "loss of water", "reaction_enthalpy_kj_per_mol": 45.5}
{"reaction": "CS(=O)(=O)CC(O)c1ccc(F)cc1 + O[N+](=O)[O-] -> CS(=O)(=O)CC(O)c1ccc(F)cc1[N+](=O)[O-] + O", "type": "nitration of the aromatic ring with nitric acid", "reaction_enthalpy_kj_per_mol": -116.6}
{"reaction": "CS(=O)(=O)CC(O)c1ccc(F)cc1 -> CS(=O)(=O)CC(=O)c1ccc(F)cc1 + [H][H]", "type": "loss of hydrogen from the alcohol", "reaction_enthalpy_kj_per_mol": 63.4}
{"reaction": "CC(NC1OCCCC1N(C)C)c1ncc([N+](=O)[O-])cc1[N+](=O)[O-] + O[N+](=O)[O-] -> CC(NC1OCCCC1N(C)C)c1nc([N+](=O)[O-])c([N+](=O)[O-])cc1[N+](=O)[O-] + O", "type": "nitration of the aromatic ring with nitric acid", "reaction_enthalpy_kj_per_mol": -85.8}
{"reaction": "CC(NC1OCCCC1N(C)C)c1ncc([N+](=O)[O-])cc1[N+](=O)[O-] + C -> CC + CN(C)C1CCCOC1NCc1ncc([N+](=O)[O-])cc1[N+](=O)[O-]", "type": "exchange of groups with methane", "reaction_enthalpy_kj_per_mol": 21.1}
{"reaction": "CC(NC1OCCCC1N(C)C)c1ncc([N+](=O)[O-])cc1[N+](=O)[O-] + 3 [H][H] -> CC(NC1OCCCC1N(C)C)c1ncc(N)cc1[N+](=O)[O-] + 2 O", "type": "reduction of the nitro group with hydrogen", "reaction_enthalpy_kj_per_mol": -478.7}
{"reaction": "COCOC(=O)CON=O + C -> CCON=O + COCOC=O", "type": "exchange of groups with methane", "reaction_enthalpy_kj_per_mol": 21.8}
{"reaction": "COCOC(=O)CON=O + O -> COCO + O=NOCC(=O)O", "type": "hydrolysis of the C(=O)-O bond", "reaction_enthalpy_kj_per_mol": 3.7}
{"reaction": "COCOC(=O)CON=O + ClCl -> O=NOCC(=O)OCOCCl + Cl", "type": "chlorination of a saturated carbon", "reaction_enthalpy_kj_per_mol": -126.4}
{"reaction": "COCOC(=O)CON=O + C -> COCOC(C)=O + CON=O", "type": "exchange of groups with methane", "reaction_enthalpy_kj_per_mol": 5.1}
{"reaction": "C=COC(C=C[Si](C)(C)C)OC(F)(F)F + BrBr -> C[Si](C)(C)C=CC(OC(Br)CBr)OC(F)(F)F", "type": "addition of bromine to the C=C bond", "reaction_enthalpy_kj_per_mol": -122.2}
{"reaction": "C=COC(C=C[Si](C)(C)C)OC(F)(F)F + [H][H] -> CCOC(C=C[Si](C)(C)C)OC(F)(F)F", "type": "hydrogenation of the C=C bond", "reaction_enthalpy_kj_per_mol": -125.1}
{"reaction": "C=COC(C=C[Si](C)(C)C)OC(F)(F)F + O -> CC(O)OC(C=C[Si](C)(C)C)OC(F)(F)F", "type": "addition of water to the C=C bond", "reaction_enthalpy_kj_per_mol": -79.9}
{"reaction": "C=COC(C=C[Si](C)(C)C)OC(F)(F)F + Cl -> C=COC(OC(F)(F)F)C(Cl)C[Si](C)(C)C", "type": "addition of hydrogen chloride to the C=C bond", "reaction_enthalpy_kj_per_mol": -61.8}
{"reaction": "COC1CCCC(C2CC2)O1 + [H][H] -> COC1CCCC(C(C)C)O1", "type": "opening of the three-membered ring with hydrogen", "reaction_enthalpy_kj_per_mol": -154.9}
{"reaction": "COC1CCCC(C2CC2)O1 + ClCl -> COC1CCC(Cl)C(C2CC2)O1 + Cl", "type": "chlorination of a saturated carbon", "reaction_enthalpy_kj_per_mol": -129.8}
{"reaction": "COC1CCCC(C2CC2)O1 + ClCl -> COC1(Cl)CCCC(C2CC2)O1 + Cl", "type": "chlorination of a saturated carbon", "reaction_enthalpy_kj_per_mol": -139.9}
{"reaction": "COC1CCCC(C2CC2)O1 + [H][H] -> CCCC1CCCC(OC)O1", "type": "opening of the three-membered ring with hydrogen", "reaction_enthalpy_kj_per_mol": -150.5}
{"reaction": "N#CNNc1ccccc1 + O -> NC(=O)NNc1ccccc1", "type": "addition of water to the C≡N bond", "reaction_enthalpy_kj_per_mol": -152.7}
{"reaction": "N#CNNc1ccccc1 + ClCl -> N#CNNc1cccc(Cl)c1 + Cl", "type": "chlorination of the aromatic ring", "reaction_enthalpy_kj_per_mol": -121.5}
{"reaction": "N#CNNc1ccccc1 + ClCl -> N#CNNc1ccc(Cl)cc1 + Cl", "type": "chlorination of the aromatic ring", "reaction_enthalpy_kj_per_mol": -120.2}
{"reaction": "N#CNNc1ccccc1 + O[N+](=O)[O-] -> N#CNNc1ccccc1[N+](=O)[O-] + O", "type": "nitration of the aromatic ring with nitric acid", "reaction_enthalpy_kj_per_mol": -125.8}
{"reaction": "O=C(O)C1CCN(S)C1 -> SN1CCCC1 + O=C=O", "type": "loss of carbon dioxide", "reaction_enthalpy_kj_per_mol": -23.9}
{"reaction": "O=C(O)C1CCN(S)C1 + ClCl -> O=C(O)C1CN(S)CC1Cl + Cl", "type": "chlorination of a saturated carbon", "reaction_enthalpy_kj_per_mol": -119.6}
{"reaction": "O=C(O)C1CCN(S)C1 + CO -> COC(=O)C1CCN(S)C1 + O", "type": "esterification with methanol", "reaction_enthalpy_kj_per_mol": -21.2}
{"reaction": "O=C(O)C1CCN(S)C1 + C -> CC1CCN(S)C1 + O=CO", "type": "exchange of groups with methane", "reaction_enthalpy_kj_per_mol": 37.8}
{"reaction": "CSCCCN(C)C + ClCl -> CSC(Cl)CCN(C)C + Cl", "type": "chlorination of a saturated carbon", "reaction_enthalpy_kj_per_mol": -128.7}
{"reaction": "CSCCCN(C)C + ClCl -> CSCC(Cl)CN(C)C + Cl", "type": "chlorination of a saturated carbon", "reaction_enthalpy_kj_per_mol": -126.9}
{"reaction": "CSCCCN(C)C + C -> CCCSC + CN(C)C", "type": "exchange of groups with methane", "reaction_enthalpy_kj_per_mol": 17.2}
{"reaction": "CSCCCN(C)C + OO -> CN(C)CCCS(C)=O + O", "type": "oxidation of the sulfur atom with hydrogen peroxide", "reaction_enthalpy_kj_per_mol": -223.4}
{"reaction": "C=CCC(=NO)C(=O)O + Br -> O=C(O)C(CCCBr)=NO", "type": "addition of hydrogen bromide to the C=C bond", "reaction_enthalpy_kj_per_mol": -73.9}
{"reaction": "C=CCC(=NO)C(=O)O + Cl -> CC(Cl)CC(=NO)C(=O)O", "type": "addition of hydrogen chloride to the C=C bond", "reaction_enthalpy_kj_per_mol": -75.3}
{"reaction": "C=CCC(=NO)C(=O)O + C -> C=CC + CC(=NO)C(=O)O", "type": "exchange of groups with methane", "reaction_enthalpy_kj_per_mol": 4.6}
{"reaction": "C=CCC(=NO)C(=O)O + Cl -> O=C(O)C(CCCCl)=NO", "type": "addition of hydrogen chloride to the C=C bond", "reaction_enthalpy_kj_per_mol": -63.1}
{"reaction": "O=C1NC(=O)C(c2ccc(F)cc2)N1 + ClCl -> O=C1NC(=O)C(Cl)(c2ccc(F)cc2)N1 + Cl", "type": "chlorination of a saturated carbon", "reaction_enthalpy_kj_per_mol": -117.4}
{"reaction": "O=C1NC(=O)C(c2ccc(F)cc2)N1 + O[N+](=O)[O-] -> O=C1NC(=O)C(c2ccc(F)cc2[N+](=O)[O-])N1 + O", "type": "nitration of the aromatic ring with nitric acid", "reaction_enthalpy_kj_per_mol": -108.8}
{"reaction": "O=C1NC(=O)C(c2ccc(F)cc2)N1 + O[N+](=O)[O-] -> O=C1NC(=O)C(c2ccc(F)c([N+](=O)[O-])c2)N1 + O", "type": "nitration of the aromatic ring with nitric acid", "reaction_enthalpy_kj_per_mol": -94.4}
{"reaction": "O=C1NC(=O)C(c2ccc(F)cc2)N1 + ClCl -> O=C1NC(=O)C(c2ccc(F)cc2Cl)N1 + Cl", "type": "chlorination of the aromatic ring", "reaction_enthalpy_kj_per_mol": -115.7}
{"reaction": "CCCC(=O)c1cccc(Br)c1 + ClCl -> CCCC(=O)c1cccc(Br)c1Cl + Cl", "type": "chlorination of the aromatic ring", "reaction_enthalpy_kj_per_mol": -96.3}
{"reaction": "CCCC(=O)c1cccc(Br)c1 + ClCl -> CC(Cl)CC(=O)c1cccc(Br)c1 + Cl", "type": "chlorination of a saturated carbon", "reaction_enthalpy_kj_per_mol": -130.0}
{"reaction": "CCCC(=O)c1cccc(Br)c1 + Cl -> CCCC(=O)c1cccc(Cl)c1 + Br", "type": "exchange of bromine for chlorine", "reaction_enthalpy_kj_per_mol": 4.5}
{"reaction": "CCCC(=O)c1cccc(Br)c1 + CO -> CCCC(O)(OC)c1cccc(Br)c1", "type": "addition of methanol to the carbonyl group", "reaction_enthalpy_kj_per_mol": -30.2}